Calculated conformers of CC(=O)N[C@@]1(Br)CC[C@@H](O[C@@]2(F)CCNC2)S[C@H]1N (gas phase, atoms numbered as in the SMILES, hydrogens last, machine-learned potential, ±0.4 kJ/mol):

{"conformer": "1", "shape": "C1-C2-N4-C5 -170°; C2-N4-C5-Br6 78°; C8-C9-O10-C11 -173°; C9-O10-C11-F12 -87°; S17-C18-N19-H37 -14°; N4 on C5 equatorial; Br6 on C5 axial; O10 on C9 axial; N19 on C18 axial", "energy_above_the_lowest_kj_per_mol": 0.0}
{"conformer": "2", "shape": "C1-C2-N4-C5 176°; C2-N4-C5-Br6 -75°; C8-C9-O10-C11 81°; C9-O10-C11-F12 74°; S17-C18-N19-H37 -171°; N4 on C5 axial; Br6 on C5 equatorial; O10 on C9 equatorial; N19 on C18 equatorial", "energy_above_the_lowest_kj_per_mol": 1.7}
{"conformer": "3", "shape": "C1-C2-N4-C5 177°; C2-N4-C5-Br6 74°; C8-C9-O10-C11 -135°; C9-O10-C11-F12 -65°; S17-C18-N19-H37 34°; N4 on C5 equatorial; Br6 on C5 axial; O10 on C9 axial; N19 on C18 axial; hydrogen bond N19-H···O10 2.23 Å", "energy_above_the_lowest_kj_per_mol": 3.6}
{"conformer": "4", "shape": "C1-C2-N4-C5 172°; C2-N4-C5-Br6 -73°; C8-C9-O10-C11 -134°; C9-O10-C11-F12 -180°; S17-C18-N19-H37 -172°; N4 on C5 axial; Br6 on C5 equatorial; O10 on C9 equatorial; N19 on C18 equatorial", "energy_above_the_lowest_kj_per_mol": 5.6}
{"conformer": "5", "shape": "C1-C2-N4-C5 -171°; C2-N4-C5-Br6 81°; C8-C9-O10-C11 -132°; C9-O10-C11-F12 64°; S17-C18-N19-H37 -60°; N4 on C5 axial; Br6 on C5 equatorial; O10 on C9 equatorial; N19 on C18 equatorial; hydrogen bond N19-H···O3 1.90 Å", "energy_above_the_lowest_kj_per_mol": 8.7}